Relaxed molecules, computed positions (Å). Atoms in no particular order

C1: at (1.30, 0.85, 1.49)
C2: at (-0.30, 0.64, -0.53)
H3: at (-0.17, -0.07, 2.87)
H4: at (2.14, 0.31, 1.92)
H5: at (-0.37, 1.71, -0.55)
Cl6: at (1.77, 2.46, 1.01)
H7: at (-1.72, -1.88, -2.09)
H8: at (-0.73, 1.46, 2.04)
C9: at (-0.75, -0.04, -1.59)
C10: at (-0.76, -1.52, -1.73)
Cl11: at (0.45, -2.04, -2.96)
H12: at (0.54, -1.00, 0.64)
H13: at (-1.16, 0.52, -2.42)
C14: at (0.32, 0.05, 0.68)
H15: at (-0.51, -2.04, -0.82)
C16: at (-0.06, 0.61, 2.04)

Bonds of each atom but hydrogen, with their lengths:
C1: H4 1.09, Cl6 1.74, C14 1.50, C16 1.49
C2: H5 1.07, C9 1.34, C14 1.48
Cl6: C1 1.74
C9: C2 1.34, C10 1.49, H13 1.08
C10: H7 1.09, C9 1.49, Cl11 1.80, H15 1.08
Cl11: C10 1.80
C14: C1 1.50, C2 1.48, H12 1.07, C16 1.52
C16: C1 1.49, H3 1.08, H8 1.08, C14 1.52

Double bond: C2=C9

SMILES: ClC/C=C\[C@@H]1C[C@@H]1Cl

Atoms in the order of the SMILES: Cl11, C10, C9, C2, C14, C16, C1, Cl6


O1: at (3.20, 1.80, -1.10)
H2: at (-2.36, -4.21, 0.25)
H3: at (-1.33, 3.42, 3.52)
C4: at (-0.66, 2.97, 2.82)
C5: at (-1.67, -3.63, -0.34)
C6: at (-0.18, -0.19, -0.32)
H7: at (0.84, -1.60, -2.46)
H8: at (2.64, 3.39, 0.00)
H9: at (0.30, -3.92, -3.08)
C10: at (0.65, 0.67, -0.92)
C11: at (-1.36, -2.32, 0.01)
C12: at (2.37, 2.45, -0.51)
C13: at (0.14, -2.16, -1.86)
H14: at (-0.71, 0.14, 0.57)
O15: at (1.02, 1.77, 1.96)
H16: at (0.41, 2.79, -1.11)
C17: at (0.90, 2.08, -0.43)
C18: at (-0.46, -1.56, -0.74)
H19: at (-1.83, -1.88, 0.88)
Cl20: at (-1.43, -5.82, -1.90)
C21: at (0.38, 2.15, 3.10)
C22: at (-1.06, -4.19, -1.45)
C23: at (-0.66, 3.12, 1.39)
H24: at (1.21, 0.39, -1.80)
H25: at (-1.34, 3.70, 0.79)
H26: at (0.78, 1.75, 4.02)
C27: at (0.37, 2.37, 0.93)
C28: at (-0.16, -3.46, -2.22)

Bonds of each atom but hydrogen, with their lengths:
O1: C12 1.21
C4: H3 1.07, C21 1.35, C23 1.44
C5: H2 1.08, C11 1.39, C22 1.38
C6: C10 1.34, H14 1.09, C18 1.46
C10: C6 1.34, C17 1.51, H24 1.08
C11: C5 1.39, C18 1.40, H19 1.08
C12: O1 1.21, H8 1.10, C17 1.52
C13: H7 1.08, C18 1.41, C28 1.38
O15: C21 1.36, C27 1.36
C17: C10 1.51, C12 1.52, H16 1.10, C27 1.49
C18: C6 1.46, C11 1.40, C13 1.41
Cl20: C22 1.73
C21: C4 1.35, O15 1.36, H26 1.08
C22: C5 1.38, Cl20 1.73, C28 1.39
C23: C4 1.44, H25 1.08, C27 1.35
C27: O15 1.36, C17 1.49, C23 1.35
C28: H9 1.08, C13 1.38, C22 1.39

Double bonds: O1=C12, C6=C10
Aromatic bonds: C4:C21, C4:C23, C5:C11, C5:C22, C11:C18, C13:C18, C13:C28, O15:C21, O15:C27, C22:C28, C23:C27

SMILES: O=C[C@@H](/C=C/c1ccc(Cl)cc1)c1ccco1

Atoms in the order of the SMILES: O1, C12, C17, C10, C6, C18, C11, C5, C22, Cl20, C28, C13, C27, C23, C4, C21, O15


H1: at (2.27, 0.60, -0.32)
C2: at (0.28, 0.18, 2.97)
C3: at (1.71, 0.48, 0.60)
H4: at (-1.45, 0.59, 1.78)
C5: at (2.39, 0.18, 1.77)
H6: at (-1.69, -2.10, -2.99)
H7: at (-2.40, -1.14, -4.27)
C8: at (-0.38, 0.47, 1.78)
C9: at (0.33, 0.63, 0.58)
C10: at (-0.40, 0.91, -0.70)
N11: at (-1.92, -1.21, -3.39)
H12: at (0.21, 1.51, -1.38)
C13: at (-1.54, -0.09, -2.75)
C14: at (-0.81, -0.34, -1.44)
H15: at (-0.25, 0.06, 3.90)
O16: at (-1.75, 1.04, -3.14)
H17: at (-1.30, 1.50, -0.53)
H18: at (3.46, 0.07, 1.80)
N19: at (-0.62, -1.55, -1.09)
H20: at (-0.12, -1.59, -0.20)
F21: at (2.30, -0.23, 4.08)
C22: at (1.66, 0.04, 2.94)

Bonds of each atom but hydrogen, with their lengths:
C2: C8 1.39, H15 1.08, C22 1.39
C3: H1 1.08, C5 1.39, C9 1.39
C5: C3 1.39, H18 1.08, C22 1.39
C8: C2 1.39, H4 1.08, C9 1.40
C9: C3 1.39, C8 1.40, C10 1.50
C10: C9 1.50, H12 1.09, C14 1.51, H17 1.09
N11: H6 1.00, H7 1.00, C13 1.34
C13: N11 1.34, C14 1.52, O16 1.21
C14: C10 1.51, C13 1.52, N19 1.27
O16: C13 1.21
N19: C14 1.27, H20 1.02
F21: C22 1.33
C22: C2 1.39, C5 1.39, F21 1.33

Double bonds: C13=O16, C14=N19
Aromatic bonds: C2:C8, C2:C22, C3:C5, C3:C9, C5:C22, C8:C9

SMILES: N=C(Cc1ccc(F)cc1)C(N)=O

Atoms in the order of the SMILES: N19, C14, C10, C9, C8, C2, C22, F21, C5, C3, C13, N11, O16